## Enthalpies of isomers of C8H12O2 (calculated, gas phase, 298.15 K, ±1.9 kJ/mol)

isomer: relative enthalpy (kJ/mol)
CC(=O)[C@@H](O)/C=C/C1CC1: 0
C#CC[C@@H](O)/C=C/CCO: 98
C=CC/C=C/[C@@H](O)[C@@H]1CO1: 106
CC#C/C=C\[C@@H](O)COC: 120
O[C@@H](/C=C/C1CC1)[C@H]1CO1: 125